Conformers, computed (isolated molecules, atoms numbered as in the SMILES, hydrogens last, ±0.4 kJ/mol)

O=C/C=C/C=C\C=C\c1ccncc1:

conformer	shape	relative energy (kJ/mol)
1	O1-C2-C3-C4 -180°; C3-C4-C5-C6 -180°; C5-C6-C7-C8 179°; C7-C8-C9-C10 -3°	0.0
2	O1-C2-C3-C4 0°; C3-C4-C5-C6 180°; C5-C6-C7-C8 -180°; C7-C8-C9-C10 0°	5.9
3	O1-C2-C3-C4 180°; C3-C4-C5-C6 173°; C5-C6-C7-C8 -40°; C7-C8-C9-C10 -13°	13.5

CS(=O)(=O)OCCOc1ccccc1:

conformer	shape	relative energy (kJ/mol)
1	C1-S2-O5-C6 -99°; S2-O5-C6-C7 115°; O5-C6-C7-O8 -74°; C6-C7-O8-C9 179°; C7-O8-C9-C10 -3°	0.0
2	C1-S2-O5-C6 -171°; S2-O5-C6-C7 98°; O5-C6-C7-O8 68°; C6-C7-O8-C9 -177°; C7-O8-C9-C10 -2°	3.9
3	C1-S2-O5-C6 173°; S2-O5-C6-C7 175°; O5-C6-C7-O8 69°; C6-C7-O8-C9 -179°; C7-O8-C9-C10 0°	4.1
4	C1-S2-O5-C6 -162°; S2-O5-C6-C7 92°; O5-C6-C7-O8 60°; C6-C7-O8-C9 -88°; C7-O8-C9-C10 145°	4.6
5	C1-S2-O5-C6 -158°; S2-O5-C6-C7 -74°; O5-C6-C7-O8 -171°; C6-C7-O8-C9 180°; C7-O8-C9-C10 1°	5.2